Computed enthalpies of isomers (gas phase, 298.15 K):

C13H15NO3 (±1.1 kJ/mol):

isomer: ΔH relative to the lowest isomer listed (kJ/mol)
- C=CO[C@H](/C=C\C(N)=O)c1ccc(OC)cc1: 0.0
- C=CO[C@H](/C=C/C(N)=O)c1ccc(OC)cc1: 0.6

C4H6F2OS (±1.5 kJ/mol):

- COC(=S)CC(F)F: 0.0
- O[C@H](/C=C/S)C(F)F: 24.8
- COCC(=S)C(F)F: 93.1

C8H8FN (±0.8 kJ/mol):

- N/C=C\c1ccc(F)cc1: 0.0
- N/C=C/c1ccc(F)cc1: 1.8

C8H9ClN2 (±2 kJ/mol):

- N=C(Cl)Cc1ccc(N)cc1: 0.0
- ClC[C@H]1N[C@@H]1c1ccncc1: 114.1
- N[C@H]1CN1c1ccc(Cl)cc1: 116.7
- ClC[N@]1C[C@H]1c1ccncc1: 129.9
- C/N=N/Cc1ccc(Cl)cc1: 134.9
- ClC[C@H]1CN1c1ccncc1: 136.5
- Nc1ccc([C@H]2C[N@]2Cl)cc1: 192.6
- N[N@]1C[C@H]1c1ccc(Cl)cc1: 194.1

C9H17NO5S2 (±1.1 kJ/mol):

- CCO[C@]1(SC=O)CCC[C@@H]1S(=O)(=O)NCO: 0.0
- CCO[C@]1(SC=O)CCC[C@H]1S(=O)(=O)NCO: 6.0

C15H21NO (±1.1 kJ/mol):

- CO/C(Cc1ccc(C)cc1)=N/CC1CCC1: 0.0
- CO/C(Cc1ccc(C)cc1)=N\CC1CCC1: 20.3

C14H19P (±1 kJ/mol):

- Cc1ccc([C@H]2C[C@@H]2/C=C/P(C)C)cc1: 0.0
- Cc1ccc([C@H]2C[C@@H]2/C=C\P(C)C)cc1: 0.8
- Cc1ccc([C@H]2C[C@H]2/C=C/P(C)C)cc1: 0.9
- Cc1ccc([C@H]2C[C@H]2/C=C\P(C)C)cc1: 4.3

C15H18N2O5S (±1.4 kJ/mol):

- NCCO[C@H]1[C@@H](C=O)OC[C@@]1(C=O)C(=O)Nc1ccc(S)cc1: 0.0
- NCCO[C@H]1[C@H](C=O)OC[C@]1(C=O)C(=O)Nc1ccc(S)cc1: 2.3
- NCCO[C@H]1[C@@H](C=O)OC[C@]1(C=O)C(=O)Nc1ccc(S)cc1: 2.3
- NCCO[C@H]1[C@H](C=O)OC[C@@]1(C=O)C(=O)Nc1ccc(S)cc1: 5.2